**Conformers (calculated, isolated molecules, atoms numbered as in the SMILES, hydrogens last, ±0.004 eV)**

OCc1csc(O)n1:

conformer: shape, relative energy (eV)
- 1: H9-O1-C2-C3 49°; O1-C2-C3-C4 125°; S5-C6-O7-H13 179°, 0.000
- 2: H9-O1-C2-C3 -179°; O1-C2-C3-C4 0°; S5-C6-O7-H13 180°, 0.035
- 3: H9-O1-C2-C3 -49°; O1-C2-C3-C4 -126°; S5-C6-O7-H13 1°, 0.150
- 4: H9-O1-C2-C3 -70°; O1-C2-C3-C4 -9°; S5-C6-O7-H13 -1°, 0.185
- 5: H9-O1-C2-C3 179°; O1-C2-C3-C4 0°; S5-C6-O7-H13 0°, 0.191

c1ccc2c(c1)CCC[C@@H]2NC[C@@H]1NC[C@@H]2NCS[C@H]2N1:

- 1: C9-C10-N11-C12 -59°; C10-N11-C12-C13 -165°; N11-C12-C13-N14 -178°; C12 on C13 axial; N17 on C16 equatorial; S19 on C20 equatorial, 0.000
- 2: C9-C10-N11-C12 64°; C10-N11-C12-C13 -164°; N11-C12-C13-N14 -180°; C12 on C13 axial; N17 on C16 equatorial; S19 on C20 equatorial; hydrogen bond N11-H···N21 2.28 Å, 0.039
- 3: C9-C10-N11-C12 57°; C10-N11-C12-C13 165°; N11-C12-C13-N14 -62°, 0.065
- 4: C9-C10-N11-C12 56°; C10-N11-C12-C13 170°; N11-C12-C13-N14 174°, 0.107
- 5: C9-C10-N11-C12 77°; C10-N11-C12-C13 166°; N11-C12-C13-N14 -64°, 0.155

c1ccc2c(c1)CCC[C@@H]2NC[C@@H]1NC[C@H]2NCS[C@@H]2N1:

- 1: C9-C10-N11-C12 167°; C10-N11-C12-C13 -162°; N11-C12-C13-N14 66°; C12 on C13 equatorial; N17 on C16 equatorial; S19 on C20 equatorial, 0.000
- 2: C9-C10-N11-C12 -179°; C10-N11-C12-C13 95°; N11-C12-C13-N14 174°; C12 on C13 equatorial; N17 on C16 equatorial; S19 on C20 equatorial, 0.012
- 3: C9-C10-N11-C12 59°; C10-N11-C12-C13 160°; N11-C12-C13-N14 174°; C12 on C13 equatorial; N17 on C16 equatorial; S19 on C20 equatorial, 0.031
- 4: C9-C10-N11-C12 57°; C10-N11-C12-C13 72°; N11-C12-C13-N14 178°; C12 on C13 equatorial; N17 on C16 equatorial; S19 on C20 equatorial, 0.031
- 5: C9-C10-N11-C12 153°; C10-N11-C12-C13 -107°; N11-C12-C13-N14 60°; C12 on C13 equatorial; N17 on C16 equatorial; S19 on C20 equatorial, 0.042

c1ccc2c(c1)CCC[C@@H]2NC[C@@H]1NC[C@H]2NCS[C@H]2N1:

- 1: C9-C10-N11-C12 -173°; C10-N11-C12-C13 96°; N11-C12-C13-N14 178°; C12 on C13 equatorial; N17 on C16 equatorial; S19 on C20 axial, 0.000
- 2: C9-C10-N11-C12 83°; C10-N11-C12-C13 62°; N11-C12-C13-N14 178°; C12 on C13 equatorial; N17 on C16 equatorial; S19 on C20 axial, 0.035
- 3: C9-C10-N11-C12 -58°; C10-N11-C12-C13 -171°; N11-C12-C13-N14 -178°; C12 on C13 equatorial; N17 on C16 equatorial; S19 on C20 axial, 0.041
- 4: C9-C10-N11-C12 59°; C10-N11-C12-C13 166°; N11-C12-C13-N14 -60°; C12 on C13 equatorial; N17 on C16 equatorial; S19 on C20 axial, 0.072
- 5: C9-C10-N11-C12 -71°; C10-N11-C12-C13 101°; N11-C12-C13-N14 180°; C12 on C13 equatorial; N17 on C16 equatorial; S19 on C20 axial, 0.073

C1CC[C@@]2(OC[C@@]34CCC[C@@H]3O4)CSCC[C@@H]2C1:

- 1: C3-C4-O5-C6 65°; C4-O5-C6-C7 179°; O5-C6-C7-C8 -60°; O5 on C4 axial; C13 on C4 equatorial; C16 on C17 equatorial; C3 on C4 equatorial; O5 on C4 axial; C18 on C17 equatorial, 0.000
- 2: C3-C4-O5-C6 60°; C4-O5-C6-C7 170°; O5-C6-C7-C8 -61°; O5 on C4 axial; C13 on C4 equatorial; C16 on C17 equatorial; C3 on C4 equatorial; O5 on C4 axial; C18 on C17 equatorial, 0.001
- 3: C3-C4-O5-C6 72°; C4-O5-C6-C7 -170°; O5-C6-C7-C8 58°; O5 on C4 axial; C13 on C4 equatorial; C16 on C17 equatorial; C3 on C4 equatorial; O5 on C4 axial; C18 on C17 equatorial, 0.038
- 4: C3-C4-O5-C6 50°; C4-O5-C6-C7 163°; O5-C6-C7-C8 59°, 0.246
- 5: C3-C4-O5-C6 43°; C4-O5-C6-C7 77°; O5-C6-C7-C8 49°, 0.249

C=C[C@@H]1CCC[C@](CCCc2cnncn2)(OC(F)(F)F)C1:

- 1: C1-C2-C3-C4 122°; C6-C7-C8-C9 178°; C7-C8-C9-C10 172°; C8-C9-C10-C11 -66°; C9-C10-C11-C12 115°; C2 on C3 equatorial; C8 on C7 axial; O17 on C7 equatorial, 0.000
- 2: C1-C2-C3-C4 -125°; C6-C7-C8-C9 -51°; C7-C8-C9-C10 -163°; C8-C9-C10-C11 -180°; C9-C10-C11-C12 -95°; C2 on C3 axial; C8 on C7 equatorial; O17 on C7 axial, 0.023
- 3: C1-C2-C3-C4 -120°; C6-C7-C8-C9 169°; C7-C8-C9-C10 65°; C8-C9-C10-C11 171°; C9-C10-C11-C12 -163°; C2 on C3 equatorial; C8 on C7 axial; O17 on C7 equatorial, 0.027
- 4: C1-C2-C3-C4 0°; C6-C7-C8-C9 -52°; C7-C8-C9-C10 -70°; C8-C9-C10-C11 95°; C9-C10-C11-C12 -151°; C2 on C3 equatorial; C8 on C7 axial; O17 on C7 equatorial, 0.037
- 5: C1-C2-C3-C4 -128°; C6-C7-C8-C9 59°; C7-C8-C9-C10 176°; C8-C9-C10-C11 -65°; C9-C10-C11-C12 -75°; C2 on C3 axial; C8 on C7 equatorial; O17 on C7 axial, 0.093